## Bond strengths (computed, isolated molecules, 298.15 K, from a machine-learned potential, ±0.6 kcal/mol)

### c1ncc2ccoc2n1

bond,radicals formed,bond dissociation enthalpy (kcal/mol)
C-H,[c]1ncc2ccoc2n1 + [H],109.8
C-H,[c]1ncnc2occc12 + [H],107.1
C-H,[c]1coc2ncncc12 + [H],120.1
C-H,[c]1cc2cncnc2o1 + [H],120.0

### CC(OC(F)(F)F)c1nnc(F)o1

bond,radicals formed,bond dissociation enthalpy (kcal/mol)
C-C,[CH3] + Fc1nnc([CH]OC(F)(F)F)o1,81.9
C-O,C[CH]c1nnc(F)o1 + [O]C(F)(F)F,83.2
C-O,CC([O])c1nnc(F)o1 + F[C](F)F,104.5
C-F,CC(O[C](F)F)c1nnc(F)o1 + [F],127.6
C-C,C[CH]OC(F)(F)F + Fc1nn[c]o1,110.3
C-F,CC(OC(F)(F)F)c1nn[c]o1 + [F],130.9
C-H,[CH2]C(OC(F)(F)F)c1nnc(F)o1 + [H],104.4
C-H,C[C](OC(F)(F)F)c1nnc(F)o1 + [H],88.4

### C=C(C)CC(=O)CC(O)c1ccccc1

bond,radicals formed,bond dissociation enthalpy (kcal/mol)
C-C,C=[C]CC(=O)CC(O)c1ccccc1 + [CH3],101.0
C-C,C=[C]C + [CH2]C(=O)CC(O)c1ccccc1,93.5
C-C,[CH2]C(=C)C + O=[C]CC(O)c1ccccc1,72.6
C-C,C=C(C)C[C]=O + [CH2]C(O)c1ccccc1,88.1
C-C,[CH2]C(=O)CC(=C)C + O[CH]c1ccccc1,72.4
C-O,C=C(C)CC(=O)C[CH]c1ccccc1 + [OH],86.0
C-C,C=C(C)CC(=O)C[CH]O + [c]1ccccc1,99.5
C-H,[CH]=C(C)CC(=O)CC(O)c1ccccc1 + [H],112.3
C-H,[CH2]C(=C)CC(=O)CC(O)c1ccccc1 + [H],89.2
C-H,C=C(C)[CH]C(=O)CC(O)c1ccccc1 + [H],83.3
C-H,C=C(C)CC(=O)[CH]C(O)c1ccccc1 + [H],94.1
C-H,C=C(C)CC(=O)C[C](O)c1ccccc1 + [H],82.7
O-H,C=C(C)CC(=O)CC([O])c1ccccc1 + [H],107.6
C-H,C=C(C)CC(=O)CC(O)c1[c]cccc1 + [H],111.9
C-H,C=C(C)CC(=O)CC(O)c1c[c]ccc1 + [H],112.5
C-H,C=C(C)CC(=O)CC(O)c1cc[c]cc1 + [H],112.9